**Reaction enthalpies from bond strengths (calculated, gas phase, 298.15 K, bond dissociation enthalpies in kJ/mol, from a machine-learned potential, ±2 kJ/mol)**

CC(=O)Oc1ccon1 + hydrogen sulfide (S) → Sc1ccon1 + acetic acid (CC(=O)O): ΔH -32.7 kJ/mol
  broken: C-O in CC(=O)Oc1ccon1 428.9, S-H in hydrogen sulfide (S) 380.5
  formed: C-S in Sc1ccon1 384.8, O-H in acetic acid (CC(=O)O) 457.3